## Calculated enthalpies of isomers (gas phase, 298.15 K)

### C10H6F3N3O3 (±0.04 eV)

| isomer | enthalpy above the lowest of these (eV) |
| --- | --- |
| NC(=O)c1c(/C=N/O)c(C(F)(F)F)cc2ocnc12 | 0.000 |
| O[C@H](C#Cn1cc(OC(F)(F)F)cn1)c1ccon1 | 3.717 |

### C7H13NO3 (±0.009 eV)

| isomer | enthalpy above the lowest of these (eV) |
| --- | --- |
| COCN(C)/C=C/C(=O)OC | 0.000 |
| COCN(C)/C=C\C(=O)OC | 0.270 |